Conformers, computed (isolated molecules, atoms numbered as in the SMILES, hydrogens last, ±0.004 eV)

**CC(=O)N[C@@]12CCC[C@H](S)[C@@]13N[C@H]3CC2**

conformer: shape | ΔE (eV)
1: C1-C2-N4-C5 168°; C2-N4-C5-C6 65°; C8-C9-S10-H27 102°; N4 on C5 axial; C15 on C5 equatorial; S10 on C9 equatorial; N12 on C11 equatorial; C13 on C11 axial | 0.000
2: C1-C2-N4-C5 -178°; C2-N4-C5-C6 173°; C8-C9-S10-H27 -30°; N4 on C5 axial; C15 on C5 equatorial; S10 on C9 equatorial; N12 on C11 equatorial; C13 on C11 axial; hydrogen bond N12-H···O3 2.08 Å | 0.106
3: C1-C2-N4-C5 -20°; C2-N4-C5-C6 67°; C8-C9-S10-H27 143°; N4 on C5 axial; C15 on C5 equatorial; S10 on C9 equatorial; N12 on C11 equatorial; C13 on C11 axial | 0.185
4: C1-C2-N4-C5 171°; C2-N4-C5-C6 60°; C8-C9-S10-H27 158° | 0.199

**CC(=O)N[C@@]12CCC[C@@]13OCC[C@@]3(NN)CSC2**

1: C1-C2-N4-C5 -175°; C2-N4-C5-C6 63°; C12-C13-N14-N15 66°; C13-N14-N15-H34 -152°; hydrogen bond N4-H···O10 1.98 Å | 0.000
2: C1-C2-N4-C5 -171°; C2-N4-C5-C6 60°; C12-C13-N14-N15 57°; C13-N14-N15-H34 -95°; hydrogen bond N4-H···O10 2.12 Å | 0.072
3: C1-C2-N4-C5 176°; C2-N4-C5-C6 66°; C12-C13-N14-N15 64°; C13-N14-N15-H34 -98°; hydrogen bond N4-H···O10 1.99 Å | 0.103
4: C1-C2-N4-C5 -172°; C2-N4-C5-C6 60°; C12-C13-N14-N15 -47°; C13-N14-N15-H34 -82° | 0.104
5: C1-C2-N4-C5 -170°; C2-N4-C5-C6 -44°; C12-C13-N14-N15 65°; C13-N14-N15-H34 85° | 0.156

**CC(=O)N[C@@]12CCC[C@]13OCC[C@@]3(NN)CSC2**

1: C1-C2-N4-C5 166°; C2-N4-C5-C6 73°; C12-C13-N14-N15 75°; C13-N14-N15-H34 86° | 0.000
2: C1-C2-N4-C5 168°; C2-N4-C5-C6 73°; C12-C13-N14-N15 75°; C13-N14-N15-H34 86° | 0.003
3: C1-C2-N4-C5 165°; C2-N4-C5-C6 73°; C12-C13-N14-N15 70°; C13-N14-N15-H34 -105° | 0.012
4: C1-C2-N4-C5 170°; C2-N4-C5-C6 73°; C12-C13-N14-N15 83°; C13-N14-N15-H34 -150° | 0.030
5: C1-C2-N4-C5 172°; C2-N4-C5-C6 72°; C12-C13-N14-N15 83°; C13-N14-N15-H34 -150° | 0.033

**CC(=O)N[C@@]12CCC[C@]13OCC[C@]3(NN)CSC2**

1: C1-C2-N4-C5 179°; C2-N4-C5-C6 69°; C12-C13-N14-N15 -49°; C13-N14-N15-H34 -93°; N4 on C5 axial; C6 on C5 equatorial; C8 on C9 equatorial; O10 on C9 axial; C12 on C13 equatorial; N14 on C13 axial | 0.000
2: C1-C2-N4-C5 -177°; C2-N4-C5-C6 68°; C12-C13-N14-N15 -49°; C13-N14-N15-H34 -93°; N4 on C5 axial; C6 on C5 equatorial; C8 on C9 equatorial; O10 on C9 axial; C12 on C13 equatorial; N14 on C13 axial | 0.003
3: C1-C2-N4-C5 180°; C2-N4-C5-C6 69°; C12-C13-N14-N15 -46°; C13-N14-N15-H34 -34°; N4 on C5 axial; C6 on C5 equatorial; C8 on C9 equatorial; O10 on C9 axial; C12 on C13 equatorial; N14 on C13 axial | 0.023
4: C1-C2-N4-C5 172°; C2-N4-C5-C6 69°; C12-C13-N14-N15 25°; C13-N14-N15-H34 79°; N4 on C5 axial; C6 on C5 equatorial; C8 on C9 equatorial; O10 on C9 axial; C12 on C13 equatorial; N14 on C13 axial | 0.032
5: C1-C2-N4-C5 174°; C2-N4-C5-C6 -20°; C12-C13-N14-N15 -61°; C13-N14-N15-H34 84°; N4 on C5 axial; C6 on C5 equatorial; C8 on C9 equatorial; O10 on C9 axial; C12 on C13 equatorial; N14 on C13 axial | 0.109

**CC(=O)N[C@@]12CCC[C@@H]1CCCO2**

1: C1-C2-N4-C5 170°; C2-N4-C5-C6 -58°; N4 on C5 axial; C6 on C5 equatorial; C8 on C9 axial | 0.000
2: C1-C2-N4-C5 -10°; C2-N4-C5-C6 63°; N4 on C5 axial; C6 on C5 equatorial; C8 on C9 axial | 0.037
3: C1-C2-N4-C5 175°; C2-N4-C5-C6 52°; N4 on C5 axial; C6 on C5 equatorial; C8 on C9 axial | 0.063
4: C1-C2-N4-C5 169°; C2-N4-C5-C6 -63° | 0.095

**CC(=O)N[C@@]12CCC[C@@H]1CCNC2**

1: C1-C2-N4-C5 -179°; C2-N4-C5-C6 -171°; N4 on C5 equatorial; C6 on C5 axial; C8 on C9 equatorial | 0.000
2: C1-C2-N4-C5 -180°; C2-N4-C5-C6 64°; N4 on C5 equatorial; C6 on C5 axial; C8 on C9 equatorial | 0.002
3: C1-C2-N4-C5 -178°; C2-N4-C5-C6 63° | 0.146
4: C1-C2-N4-C5 -176°; C2-N4-C5-C6 -57° | 0.167
5: C1-C2-N4-C5 -179°; C2-N4-C5-C6 56° | 0.172